**Reaction energies (calculated, gas phase, 298.15 K, ±0.03 eV)**

reaction: type; ΔH (eV)
CCCCC(Cl)Cc1ccc([N+](=O)[O-])cc1 + O (water) = CCCCC(Cl)Cc1ccccc1 + O[N+](=O)[O-] (nitric acid): reverse of the nitration of the aromatic ring with nitric acid; 1.312
CCCC=CCc1ccccc1 + Cl (hydrogen chloride) = CCCCC(Cl)Cc1ccccc1: reverse of the loss of hydrogen chloride; -0.695